Calculated bonds broken and formed (isolated molecules, 298.15 K, bond dissociation enthalpies in kJ/mol, ±2 kJ/mol):

C=C(C)CC(=O)NC + hydrogen fluoride (F) → CNC(=O)CF + propene (C=CC): ΔH 65 kJ/mol
  broken: C-C in C=C(C)CC(=O)NC 401, F-H in hydrogen fluoride (F) 570
  formed: C-F in CNC(=O)CF 456, C-H in propene (C=CC) 450

CCCC(N)CC(C)=O + hydrogen chloride (Cl) → chloromethane (CCl) + CCCC(N)CC=O: ΔH 67 kJ/mol
  broken: C-C in CCCC(N)CC(C)=O 355, Cl-H in hydrogen chloride (Cl) 431
  formed: C-Cl in chloromethane (CCl) 350, C-H in CCCC(N)CC=O 369

COC(=O)C=CC=N + water (O) → COC(=O)C=CO + C=N: ΔH 29 kJ/mol
  broken: C-C in COC(=O)C=CC=N 435, O-H in water (O) 496
  formed: C-O in COC(=O)C=CO 501, C-H in C=N 401

CN(C)C=CP + chlorine (ClCl) → CN(C=CP)CCl + hydrogen chloride (Cl): ΔH -138 kJ/mol
  broken: C-H in CN(C)C=CP 380, Cl-Cl in chlorine (ClCl) 242
  formed: C-Cl in CN(C=CP)CCl 329, H-Cl in hydrogen chloride (Cl) 431

C=CCC(O)C[N+](=O)[O-] + hydrogen ([H][H]) → C=CCCC[N+](=O)[O-] + water (O): ΔH -75 kJ/mol
  broken: C-O in C=CCC(O)C[N+](=O)[O-] 403, H-H in hydrogen ([H][H]) 435
  formed: C-H in C=CCCC[N+](=O)[O-] 417, O-H in water (O) 496